Computed torsional profiles (isolated molecules, the rest relaxed at each angle, atoms numbered as in the SMILES, hydrogens last, ±0.4 kJ/mol)

**O=C1OC[C@@H](C(F)F)[C@@H]1F**

C4-C5-C6-F7 angle (degrees)	energy (kJ/mol)
0	18.8
30	13.2
60	5.9
90	13.1
120	20.5
150	13.5
180	5.8
210	11.2
240	17.3
270	8.2
300	0.0
330	7.8

**C[C@@H](F)P(C)C**

C1-C2-P4-C5 angle (degrees)	energy (kJ/mol)
0	17.0
30	15.6
60	5.7
90	6.9
120	16.9
150	11.3
180	0.0
210	4.7
240	20.1
270	20.5
300	11.7
330	10.6